Calculated enthalpies of isomers of C7H8O2S (isolated molecules, 298.15 K, machine-learned potential, ±0.2 kcal/mol)

| isomer | ΔH relative to the lowest isomer listed (kcal/mol) |
| --- | --- |
| C[S@@](=O)[C@H]1C=CC=CC1=O | 0.0 |
| C[S@@](=O)[C@@H]1C=CC=CC1=O | 0.2 |